Relaxed molecules: calculated positions (Å); atoms in the order of the SMILES, hydrogens last

atom x y z
C1 2.649 3.618 -1.147
C2 2.046 2.388 -0.532
C3 2.841 1.320 -0.125
C4 2.272 0.182 0.436
C5 0.889 0.086 0.586
C6 0.309 -1.102 1.240
O7 0.887 -1.451 2.415
C8 -0.722 -1.862 0.816
C9 -1.369 -1.756 -0.490
O10 -1.000 -1.047 -1.407
C11 -2.589 -2.652 -0.698
C12 -3.807 -2.161 0.041
F13 -4.078 -0.884 -0.243
F14 -4.886 -2.880 -0.287
F15 -3.667 -2.248 1.370
C16 0.085 1.152 0.180
C17 0.661 2.287 -0.365
H18 2.288 4.518 -0.653
H19 3.735 3.601 -1.075
H20 2.383 3.692 -2.201
H21 3.914 1.374 -0.253
H22 2.905 -0.646 0.731
H23 1.500 -0.756 2.670
H24 -1.066 -2.638 1.486
H25 -2.826 -2.656 -1.758
H26 -2.394 -3.669 -0.359
H27 -0.987 1.085 0.293
H28 0.028 3.110 -0.670

SMILES: Cc1ccc(/C(O)=C\C(=O)CC(F)(F)F)cc1

---

atom x y z
F1 -1.508 1.276 -2.940
C2 -1.062 0.555 -1.928
F3 -0.136 -0.291 -2.379
F4 -2.078 -0.176 -1.468
O5 -0.569 1.407 -1.006
C6 0.224 0.888 0.015
C7 1.427 1.432 0.193
Cl8 2.098 2.609 -0.855
C9 -0.376 -0.141 0.883
C10 0.483 -1.014 1.751
C11 -0.206 -1.607 0.560
H12 2.040 1.163 1.036
H13 -1.342 0.139 1.282
H14 0.105 -1.246 2.734
H15 1.554 -0.897 1.693
H16 -1.060 -2.245 0.721
H17 0.404 -1.852 -0.295

SMILES: FC(F)(F)O/C(=C\Cl)C1CC1

---

atom x y z
C1 -2.939 2.497 -0.549
C2 -1.894 1.850 -0.014
C3 -1.308 0.684 -0.646
C4 -0.282 -0.052 -0.164
C5 0.305 -1.183 -0.953
O6 1.229 -1.822 -0.485
C7 -0.217 -1.493 -2.347
C8 0.119 -2.925 -2.733
C9 0.405 -0.503 -3.337
C10 0.327 0.211 1.162
C11 -0.463 0.201 2.313
C12 0.092 0.456 3.559
C13 1.456 0.724 3.662
C14 2.037 0.996 4.944
N15 2.504 1.220 5.980
C16 2.260 0.725 2.519
C17 1.696 0.462 1.282
H18 -3.357 3.374 -0.079
H19 -3.396 2.156 -1.469
H20 -1.452 2.209 0.906
H21 -1.732 0.420 -1.607
H22 -1.301 -1.370 -2.358
H23 -0.317 -3.637 -2.033
H24 1.196 -3.078 -2.733
H25 -0.266 -3.140 -3.730
H26 0.160 0.530 -3.096
H27 1.490 -0.605 -3.330
H28 0.053 -0.713 -4.347
H29 -1.519 -0.017 2.229
H30 -0.522 0.445 4.447
H31 3.317 0.927 2.609
H32 2.320 0.448 0.400

SMILES: C=C/C=C(/C(=O)C(C)C)c1ccc(C#N)cc1

---

atom x y z
C1 -2.212 -0.372 0.188
C2 -0.792 -0.436 -0.261
O3 -0.298 -1.335 -0.895
O4 -0.099 0.667 0.122
P5 1.516 0.812 -0.039
O6 1.937 2.176 0.177
O7 1.831 0.186 -1.427
O8 2.054 -0.245 1.006
H9 -2.243 -0.302 1.273
H10 -2.742 -1.254 -0.152
H11 -2.675 0.529 -0.212
H12 1.304 -0.621 -1.562
H13 2.417 0.195 1.781

SMILES: CC(=O)OP(=O)(O)O

---

atom x y z
C1 -3.332 1.294 -0.740
C2 -2.618 0.174 -0.767
C3 -1.183 0.071 -1.197
C4 -0.557 1.369 -1.482
C5 -0.028 2.429 -1.711
C6 0.606 3.715 -1.981
O7 -0.504 -0.632 -0.167
C8 0.799 -1.017 -0.539
C9 1.457 -1.751 0.581
C10 0.898 -2.010 1.762
C11 1.614 -2.738 2.853
O12 1.722 -1.952 4.036
H13 -4.366 1.283 -0.428
H14 -2.899 2.241 -1.028
H15 -3.053 -0.772 -0.470
H16 -1.140 -0.534 -2.114
H17 0.577 4.352 -1.100
H18 1.646 3.579 -2.272
H19 0.092 4.230 -2.792
H20 1.395 -0.136 -0.806
H21 0.759 -1.660 -1.430
H22 2.470 -2.086 0.381
H23 -0.108 -1.669 1.970
H24 1.062 -3.627 3.152
H25 2.601 -3.055 2.505
H26 2.093 -1.104 3.783

SMILES: C=C[C@@H](C#CC)OC/C=C/CO

---

atom x y z
C1 -1.814 1.707 2.573
C2 -1.734 0.507 1.679
O3 -0.980 -0.423 1.827
O4 -2.613 0.603 0.666
C5 -2.562 -0.465 -0.308
C6 -1.405 -0.276 -1.230
C7 -0.364 -1.109 -1.247
C8 0.875 -0.911 -2.051
P9 2.286 -0.307 -1.063
C10 1.763 1.303 -0.448
C11 2.318 -1.358 0.399
O12 3.545 -0.281 -1.830
H13 -1.231 1.529 3.470
H14 -1.417 2.572 2.042
H15 -2.850 1.921 2.825
H16 -3.515 -0.393 -0.823
H17 -2.492 -1.419 0.211
H18 -1.419 0.603 -1.865
H19 -0.382 -1.962 -0.576
H20 1.220 -1.843 -2.503
H21 0.728 -0.186 -2.853
H22 1.644 1.985 -1.288
H23 0.828 1.228 0.105
H24 2.543 1.688 0.205
H25 2.475 -2.392 0.095
H26 3.160 -1.050 1.018
H27 1.395 -1.273 0.973

SMILES: CC(=O)OC/C=C/CP(C)(C)=O